**Bond strengths of CC#CCOS(C)(=O)=O (calculated, isolated molecules, 298.15 K, from a machine-learned potential, ±2 kJ/mol)**

bond: radicals formed, bond dissociation enthalpy (kJ/mol)
C-C: [CH3] (methyl radical) + [C]#CCOS(C)(=O)=O, 532.4
C-C: [C]#CC + [CH2]OS(C)(=O)=O, 508.1
C-O: [CH2]C#CC + CS([O])(=O)=O, 305.0
O-S: CC#CC[O] + C[S](=O)=O, 337.3
C-S: CC#CCO[S](=O)=O + [CH3] (methyl radical), 324.2
C-H: [CH2]C#CCOS(C)(=O)=O + [H] (hydrogen atom), 383.3
C-H: CC#C[CH]OS(C)(=O)=O + [H] (hydrogen atom), 371.7
C-H: [CH2]S(=O)(=O)OCC#CC + [H] (hydrogen atom), 440.7